Computed reaction enthalpies from bond strengths (isolated molecules, 298.15 K, bond dissociation enthalpies in kJ/mol, ±2 kJ/mol)

CCc1ccc2cc(SC)oc2c1 + N → CN + CSc1cc2ccc(C)cc2o1
Broken: C-C in CCc1ccc2cc(SC)oc2c1 320.1, N-H in N 448.6
Formed: C-N in CN 352.4, C-H in CSc1cc2ccc(C)cc2o1 370.5
ΔH = 768.7 - 722.9 = 45.8 kJ/mol

NC(=O)CC(=O)c1cccc(S)c1 + ClCl → Sc1cccc(Cl)c1 + NC(=O)CC(=O)Cl
Broken: C-C in NC(=O)CC(=O)c1cccc(S)c1 415.5, Cl-Cl in ClCl 242.0
Formed: C-Cl in Sc1cccc(Cl)c1 404.1, C-Cl in NC(=O)CC(=O)Cl 350.1
ΔH = 657.5 - 754.2 = -96.7 kJ/mol